Computed tautomers (gas phase, 298.15 K, ±0.03 eV):

{"tautomer_a": "C=CC=CC(=CO)CO", "tautomer_b": "C=CC=CC(C=O)CO", "delta_h_a_to_b_ev": -0.043, "delta_g_a_to_b_ev": -0.054}
{"tautomer_a": "CC=CC=C(C=O)CO", "tautomer_b": "C=CC=CC(C=O)CO", "delta_h_a_to_b_ev": 0.344, "delta_g_a_to_b_ev": 0.352}
{"tautomer_a": "C#CCCC(CCO)OC(=C)O", "tautomer_b": "C#CCCC(CCO)OC(C)=O", "delta_h_a_to_b_ev": -1.151, "delta_g_a_to_b_ev": -1.215}
{"tautomer_a": "C=CC(=N)C(O)OCc1ccccc1", "tautomer_b": "C=CC(N)C(=O)OCc1ccccc1", "delta_h_a_to_b_ev": -0.750, "delta_g_a_to_b_ev": -0.780}
{"tautomer_a": "C=CC(N)=C(O)OCc1ccccc1", "tautomer_b": "C=CC(N)C(=O)OCc1ccccc1", "delta_h_a_to_b_ev": -0.738, "delta_g_a_to_b_ev": -0.732}
{"tautomer_a": "COC(O)=C1CCCCCC1N(C)C", "tautomer_b": "COC(=O)C1CCCCCC1N(C)C", "delta_h_a_to_b_ev": -0.844, "delta_g_a_to_b_ev": -0.857}
{"tautomer_a": "C=C(O)OC1CCN(S(C)(=O)=O)C(=O)C1", "tautomer_b": "CC(=O)OC1CCN(S(C)(=O)=O)C(=O)C1", "delta_h_a_to_b_ev": -1.163, "delta_g_a_to_b_ev": -1.191}
{"tautomer_a": "C=C(O)OC1C=C(O)N(S(C)(=O)=O)CC1", "tautomer_b": "CC(=O)OC1CCN(S(C)(=O)=O)C(=O)C1", "delta_h_a_to_b_ev": -1.843, "delta_g_a_to_b_ev": -1.875}
{"tautomer_a": "CC(=O)OC1C=C(O)N(S(C)(=O)=O)CC1", "tautomer_b": "CC(=O)OC1CCN(S(C)(=O)=O)C(=O)C1", "delta_h_a_to_b_ev": -0.654, "delta_g_a_to_b_ev": -0.661}
{"tautomer_a": "CNC(O)=C(N)c1ccc(C#N)cc1", "tautomer_b": "CNC(=O)C(N)c1ccc(C#N)cc1", "delta_h_a_to_b_ev": -0.946, "delta_g_a_to_b_ev": -0.968}
{"tautomer_a": "CN=C(O)C(N)c1ccc(C#N)cc1", "tautomer_b": "CNC(=O)C(N)c1ccc(C#N)cc1", "delta_h_a_to_b_ev": -0.599, "delta_g_a_to_b_ev": -0.610}
{"tautomer_a": "CNC(O)C(=N)c1ccc(C#N)cc1", "tautomer_b": "CNC(=O)C(N)c1ccc(C#N)cc1", "delta_h_a_to_b_ev": -0.932, "delta_g_a_to_b_ev": -0.971}